## Geometry and vibrations (calculated, gas phase, Å, at the energy minimum)

### O=S(=O)(NC1CC1)c1ncncn1, C6H8N4O2S

Frequencies (harmonic, cm-1): 27, 52, 73, 119, 155, 186, 261, 289, 327, 340, 344, 382, 497, 527, 560, 590, 646, 694, 769, 774, 819, 827, 854, 908, 977, 996, 1005, 1029, 1044, 1064, 1086, 1141, 1145, 1177, 1193, 1197, 1204, 1253, 1264, 1273, 1390, 1411, 1422, 1440, 1456, 1470, 1514, 1585, 1595, 3152, 3158, 3168, 3199, 3204, 3250, 3265, 3569
Zero-point energy: 97.7 kcal/mol
Entropy at 298.15 K (vibrations below 60 cm^-1 counted as 60): 448.1 J/(mol K)
Rotational constants (GHz): 1.294, 0.532, 0.454

21
O=S(=O)(NC1CC1)c1ncncn1 C6H8N4O2S
H 1.0560 0.7391 2.9561
O -2.3445 1.0574 -1.2546
O -2.0147 0.2434 1.0799
H 1.0764 3.3503 1.2745
C -0.8621 -1.0114 -0.8805
H -0.3889 1.7758 2.5491
C 0.6888 -2.1040 -2.0487
S -1.5218 0.5307 -0.2190
C 0.5948 1.4343 2.2726
N 0.2846 -0.9354 -1.5455
N 0.0479 -3.2624 -1.9316
H 1.4682 0.3851 0.5177
H 0.0378 1.8638 -0.9991
C -1.0923 -3.1928 -1.2444
H 2.5425 2.3297 1.6586
N -1.6013 -2.0948 -0.6885
H -1.6541 -4.1090 -1.1248
H 1.6198 -2.1053 -2.5990
C 1.4760 2.3753 1.5054
N -0.2447 1.5213 -0.0910
C 0.8314 1.2091 0.8127

### N#CCCC(=O)NC[SiH3], C5H10N2OSi

Frequencies (harmonic, cm-1): 14, 31, 53, 93, 132, 173, 233, 281, 301, 366, 417, 457, 488, 549, 587, 645, 716, 761, 815, 844, 928, 936, 957, 961, 970, 1018, 1031, 1100, 1181, 1245, 1257, 1276, 1302, 1359, 1388, 1446, 1478, 1487, 1561, 1740, 2251, 2255, 2285, 2296, 3060, 3067, 3077, 3122, 3124, 3132, 3649
Zero-point energy: 91.3 kcal/mol
Entropy at 298.15 K (vibrations below 60 cm^-1 counted as 60): 437.9 J/(mol K)
Rotational constants (GHz): 1.843, 0.938, 0.713

19
N#CCCC(=O)NC[SiH3] C5H10N2OSi
H -0.1320 0.3617 -1.6399
H -0.0181 1.9513 1.6889
H -0.7772 -1.7386 -1.4408
C -1.1171 -2.2154 0.6459
H 0.4300 -2.8084 -0.7161
H 1.1804 3.8623 0.7994
C -2.0397 -1.0993 0.8580
C 1.3552 1.5378 -0.6635
N -2.7475 -0.1920 0.9710
C -0.1929 -1.9330 -0.5421
H -1.6986 -3.1200 0.4791
N 0.6251 0.3167 -0.9821
Si 0.3623 2.6787 0.4679
C 0.7293 -0.7805 -0.1990
O 1.5047 -0.8583 0.7403
H -0.5154 -2.3518 1.5431
H -0.8528 3.1115 -0.2504
H 1.6273 2.0395 -1.5920
H 2.2770 1.2378 -0.1674

### OB(O)n1nncc1Oc1nccc(O)n1, C6H6BN5O4

Frequencies (harmonic, cm-1): 25, 39, 87, 90, 138, 177, 198, 227, 271, 290, 336, 376, 455, 471, 503, 557, 565, 583, 626, 634, 662, 690, 694, 718, 722, 780, 795, 826, 844, 846, 983, 1006, 1007, 1026, 1063, 1073, 1113, 1120, 1145, 1167, 1216, 1275, 1281, 1343, 1353, 1375, 1403, 1442, 1493, 1515, 1534, 1600, 1644, 1662, 3200, 3246, 3343, 3774, 3807, 3848
Zero-point energy: 94.8 kcal/mol
Entropy at 298.15 K (vibrations below 60 cm^-1 counted as 60): 475.3 J/(mol K)
Rotational constants (GHz): 1.158, 0.307, 0.243

22
OB(O)n1nncc1Oc1nccc(O)n1 C6H6BN5O4
H 1.3020 4.1898 -1.7160
O -0.3944 -0.1992 0.1820
N 1.6361 -3.1102 0.3250
C 0.3211 -1.3498 0.2721
O -2.0355 -3.7583 1.8868
N -0.7520 1.9343 -0.3105
C 1.5710 -1.7984 -0.0562
N 1.3627 0.9441 -0.7839
O -1.1531 4.1184 -0.8026
O -2.5714 -1.5303 1.4057
H -1.3058 -4.3814 1.8052
H -2.2197 -0.7205 1.0288
C 0.1309 0.9395 -0.3386
N 0.5147 -3.4669 0.8539
H 2.7863 2.1580 -1.6531
N -0.3293 -2.3966 0.8383
C -0.3177 3.0799 -0.8029
B -1.6976 -2.5546 1.3944
C 0.9727 3.2442 -1.3189
H 2.3886 -1.2885 -0.5193
C 1.7725 2.1291 -1.2795
H -1.9819 3.8172 -0.4109

### O=C1NC(=O)[C@H](C(F)F)[C@H]1CF, C6H6F3NO2

Frequencies (harmonic, cm-1): 33, 77, 98, 128, 142, 148, 224, 263, 326, 418, 488, 548, 567, 592, 633, 662, 670, 741, 766, 869, 908, 954, 1004, 1052, 1104, 1116, 1152, 1182, 1205, 1243, 1254, 1291, 1342, 1356, 1380, 1384, 1408, 1413, 1430, 1514, 1809, 1853, 3074, 3082, 3090, 3132, 3142, 3624
Zero-point energy: 79.9 kcal/mol
Entropy at 298.15 K (vibrations below 60 cm^-1 counted as 60): 431.6 J/(mol K)
Rotational constants (GHz): 1.139, 0.830, 0.642

18
O=C1NC(=O)[C@H](C(F)F)[C@H]1CF C6H6F3NO2
F -0.2857 2.2105 1.2436
O -2.3415 1.0362 -1.2177
H -2.0630 1.2979 1.4753
H 2.2629 -1.7699 0.2033
F 1.0613 -1.7497 1.7995
C 0.7706 -0.1860 0.0833
H -0.3221 0.7812 -2.8844
C 0.9775 0.0413 -1.4082
C 1.2258 -1.5722 0.4626
C -1.0057 1.0422 1.4568
H 1.3973 0.5342 0.6109
O 1.9883 -0.1528 -2.0308
F 0.4471 -2.4978 -0.1582
C -0.7157 0.0776 0.3321
H -0.6953 0.6289 2.4142
N -0.2119 0.5178 -1.9183
C -1.2391 0.6136 -0.9949
H -1.2510 -0.8530 0.5310

### c1cnnc(OC/N=N/c2ccc3c(n2)NCC3)c1, C12H12N6O

Frequencies (harmonic, cm-1): 7, 23, 43, 60, 94, 158, 160, 186, 213, 261, 284, 296, 318, 359, 388, 420, 439, 476, 538, 555, 568, 586, 626, 640, 643, 689, 746, 755, 765, 800, 816, 827, 836, 851, 892, 940, 950, 969, 982, 1006, 1018, 1038, 1056, 1068, 1074, 1089, 1107, 1116, 1122, 1170, 1182, 1198, 1226, 1236, 1252, 1288, 1294, 1311, 1329, 1342, 1370, 1398, 1412, 1433, 1461, 1476, 1487, 1491, 1505, 1537, 1581, 1604, 1634, 1638, 1661, 3010, 3044, 3086, 3113, 3119, 3160, 3187, 3196, 3209, 3224, 3227, 3609
Zero-point energy: 150.9 kcal/mol
Entropy at 298.15 K (vibrations below 60 cm^-1 counted as 60): 522.6 J/(mol K)
Rotational constants (GHz): 1.125, 0.146, 0.134

31
c1cnnc(OC/N=N/c2ccc3c(n2)NCC3)c1 C12H12N6O
C -0.9804 0.6176 -5.3478
C -0.7391 1.5553 -1.7598
H 1.1861 -3.2058 1.4715
C 0.0725 -0.9618 5.0164
C 0.1989 0.1999 5.7266
H 0.0160 1.0414 0.2155
H -1.2037 2.6354 -4.5056
H 1.1370 2.1574 5.6817
H -0.0248 0.9698 -5.7489
H -1.6746 0.4718 -6.1710
C -0.5171 -0.2698 -3.2769
C -0.9187 1.0538 -3.0264
O 0.6399 -2.1582 3.0882
H -1.0170 2.5694 -1.5061
H -0.2318 -1.3494 -4.9782
N 0.8536 -1.4501 -0.2628
H 2.2633 -1.8183 1.8458
C 0.1926 -0.5690 -1.1755
H -0.2925 0.3413 6.6777
N 0.4659 -1.3154 0.9098
N -0.8051 -0.6219 -4.5832
C 0.7576 -1.0149 3.7929
N 1.6220 1.0999 4.0172
C 1.2367 -2.1751 1.8087
C 0.9948 1.2143 5.1742
H -0.5144 -1.8054 5.3463
H -2.5949 1.5786 -4.2488
N 0.0519 -1.0813 -2.4058
C -1.5044 1.6121 -4.2937
N 1.4978 -0.0360 3.3137
C -0.1680 0.7146 -0.7958

### CCC/C=N/CCN, C6H14N2

Frequencies (harmonic, cm-1): 37, 77, 84, 96, 162, 244, 254, 303, 309, 353, 402, 542, 556, 750, 841, 860, 884, 911, 917, 966, 1009, 1057, 1080, 1118, 1127, 1132, 1182, 1203, 1256, 1268, 1299, 1332, 1347, 1371, 1387, 1408, 1418, 1432, 1482, 1490, 1501, 1508, 1510, 1516, 1655, 1726, 2991, 2996, 3005, 3024, 3033, 3036, 3069, 3078, 3085, 3101, 3113, 3117, 3504, 3589
Zero-point energy: 125.9 kcal/mol
Entropy at 298.15 K (vibrations below 60 cm^-1 counted as 60): 413.7 J/(mol K)
Rotational constants (GHz): 6.575, 0.679, 0.644

22
CCC/C=N/CCN C6H14N2
C -2.8012 0.8917 2.4614
C -0.8022 0.6822 0.9266
H 1.2984 -2.4457 -1.2393
C -2.1915 0.1536 1.2795
H 3.3397 -1.1655 -0.9244
H -2.1172 -0.9122 1.5033
C 2.6707 -0.8861 -1.7450
N 0.8158 -0.7314 -0.1889
H -0.7752 0.0912 -1.2096
C -0.2307 -0.0177 -0.2624
H -3.7891 0.5037 2.7049
H -2.1735 0.7907 3.3467
H 3.0122 -1.3965 -2.6455
H 2.4140 1.0426 -1.1593
H -2.9020 1.9555 2.2456
H -2.8457 0.2447 0.4091
H -0.1199 0.5546 1.7666
H 0.6031 -1.1589 -2.2559
C 1.2712 -1.3689 -1.4121
N 2.6421 0.5493 -2.0131
H -0.8759 1.7519 0.7086
H 3.5571 0.8714 -2.2970